Reaction enthalpies from bond strengths, calculated (isolated molecules, 298.15 K, bond dissociation enthalpies in kcal/mol, ±0.6 kcal/mol)

CC(C)(C)c1cc(C(F)(F)F)nc(C#N)n1 + ClCl (chlorine) → CC(C)(CCl)c1cc(C(F)(F)F)nc(C#N)n1 + Cl (hydrogen chloride)
Broken: C-H in CC(C)(C)c1cc(C(F)(F)F)nc(C#N)n1 102.6, Cl-Cl in ClCl (chlorine) 57.8
Formed: C-Cl in CC(C)(CCl)c1cc(C(F)(F)F)nc(C#N)n1 85.9, H-Cl in Cl (hydrogen chloride) 103.0
ΔH = 160.4 - 188.9 = -28.5 kcal/mol

CC(C)(C)c1cc(N)nc(CN)n1 + ClCl (chlorine) → CC(C)(CCl)c1cc(N)nc(CN)n1 + Cl (hydrogen chloride)
Broken: C-H in CC(C)(C)c1cc(N)nc(CN)n1 102.5, Cl-Cl in ClCl (chlorine) 57.8
Formed: C-Cl in CC(C)(CCl)c1cc(N)nc(CN)n1 86.4, H-Cl in Cl (hydrogen chloride) 103.0
ΔH = 160.3 - 189.4 = -29.1 kcal/mol

CC(C)(C)c1nc(C2CC2)cc(C(F)(F)F)n1 + [H][H] (hydrogen) → CC(C)(C)c1nccc(C(F)(F)F)n1 + C1CC1 (cyclopropane)
Broken: C-C in CC(C)(C)c1nc(C2CC2)cc(C(F)(F)F)n1 112.1, H-H in [H][H] (hydrogen) 104.1
Formed: C-H in CC(C)(C)c1nccc(C(F)(F)F)n1 106.7, C-H in C1CC1 (cyclopropane) 108.7
ΔH = 216.2 - 215.4 = 0.8 kcal/mol

CC(C)c1cc(Br)nc(C(F)(F)F)n1 + C (methane) → CC (ethane) + CCc1cc(Br)nc(C(F)(F)F)n1
Broken: C-C in CC(C)c1cc(Br)nc(C(F)(F)F)n1 77.5, C-H in C (methane) 104.7
Formed: C-C in CC (ethane) 90.0, C-H in CCc1cc(Br)nc(C(F)(F)F)n1 87.8
ΔH = 182.2 - 177.8 = 4.4 kcal/mol

CC(C)c1cc(N)nc(N(C)C)n1 + O (water) → CO (methanol) + CCc1cc(N)nc(N(C)C)n1
Broken: C-C in CC(C)c1cc(N)nc(N(C)C)n1 78.8, O-H in O (water) 118.6
Formed: C-O in CO (methanol) 91.8, C-H in CCc1cc(N)nc(N(C)C)n1 89.2
ΔH = 197.4 - 181.0 = 16.4 kcal/mol